Vibrations (computed, gas phase, harmonic):

CN(CCCl)C(=O)C[N+](=O)[O-], C5H9ClN2O3

Harmonic vibrations (cm^-1): 36, 40, 65, 86, 106, 150, 164, 186, 251, 315, 351, 408, 414, 486, 584, 610, 651, 758, 774, 791, 827, 940, 988, 1011, 1051, 1074, 1144, 1151, 1200, 1248, 1290, 1292, 1326, 1356, 1400, 1402, 1454, 1469, 1480, 1495, 1497, 1510, 1537, 1616, 1736, 3037, 3081, 3096, 3113, 3114, 3143, 3149, 3169, 3181
Zero-point energy: 4.203 eV
Entropy at 298.15 K (vibrations below 60 cm^-1 counted as 60): 460.9 J/(mol K)
Rotational constants (GHz): 2.005, 0.439, 0.427

C=C(/C=C/O)CF, C5H7FO

Harmonic vibrations (cm^-1): 107, 144, 165, 195, 292, 376, 452, 470, 542, 634, 718, 847, 904, 912, 962, 994, 1040, 1055, 1142, 1243, 1272, 1341, 1366, 1394, 1417, 1466, 1516, 1662, 1710, 3057, 3123, 3142, 3151, 3228, 3243, 3818
Zero-point energy: 3.044 eV
Entropy at 298.15 K (vibrations below 60 cm^-1 counted as 60): 355.1 J/(mol K)
Rotational constants (GHz): 3.849, 1.775, 1.274

CC(=O)CC[C@@H](CN)CC=O, C8H15NO2

Harmonic vibrations (cm^-1): 58, 79, 104, 114, 120, 130, 143, 168, 226, 233, 258, 294, 332, 379, 456, 468, 572, 628, 671, 700, 766, 818, 845, 871, 928, 943, 959, 990, 999, 1051, 1069, 1091, 1128, 1147, 1185, 1197, 1223, 1264, 1280, 1303, 1342, 1348, 1384, 1404, 1409, 1416, 1422, 1426, 1447, 1453, 1476, 1486, 1488, 1518, 1662, 1764, 1773, 2936, 2978, 3017, 3018, 3030, 3034, 3043, 3066, 3076, 3087, 3090, 3117, 3161, 3511, 3594
Zero-point energy: 6.148 eV
Entropy at 298.15 K (vibrations below 60 cm^-1 counted as 60): 468.7 J/(mol K)
Rotational constants (GHz): 1.719, 0.731, 0.628